Binding of pairs of molecules, computed (gas phase, best geometry found, against the relaxed molecules far apart, ±0.4 kJ/mol):

| pair | energy gained on contact (kJ/mol) | closest contact |
| --- | --- | --- |
| CS(C)(=O)=O with O=C=O | 17.3 | H···O 2.64 Å |